**Calculated tautomeric equilibria (gas phase, 298.15 K, ±0.018 eV)**

tautomer A: tautomer B; ΔH (A to B) (eV); ΔG (A to B) (eV)
CCCOC(O)C(=N)N: CCCOC(=O)C(N)N; -0.347; -0.363
CCCOC(O)=C(N)N: CCCOC(=O)C(N)N; -0.990; -0.985
NC(O)=CCC=O: NC(=O)CCC=O; -0.936; -0.950
N=C(O)CCC=O: NC(=O)CCC=O; -0.561; -0.538
NC(O)=CC=CO: NC(=O)CCC=O; -1.136; -1.162
N=C(O)CC=CO: NC(=O)CCC=O; -0.878; -0.893
OC=CC=CC(O)=CO: O=CCC=CC(=O)CO; -0.454; -0.453
O=CC=CCC(O)=CO: O=CCC=CC(=O)CO; -0.337; -0.315
O=CC=CCC(=O)CO: O=CCC=CC(=O)CO; 0.051; 0.065
O=C(C=CC=CO)CO: O=CCC=CC(=O)CO; -0.086; -0.092